**Computed tautomeric equilibria (isolated molecules, 298.15 K, ±0.4 to 0.9 kcal/mol)**

| tautomer A | tautomer B | ΔH (A to B) (kcal/mol) | ΔG (A to B) (kcal/mol) | B at equilibrium (%) |
| --- | --- | --- | --- | --- |
| N=C(O)CC1CCCS1 | NC(=O)CC1CCCS1 | -12.1 | -11.8 | >99 |
| NC(O)=CC1CCCS1 | NC(=O)CC1CCCS1 | -20.6 | -21.0 | >99 |
| N=C(O)CCCS(=O)(=O)c1nc(C(F)(F)F)c(C(F)F)s1 | NC(=O)CCCS(=O)(=O)c1nc(C(F)(F)F)c(C(F)F)s1 | -14.0 | -14.4 | >99 |
| NC(O)=CCCS(=O)(=O)c1nc(C(F)(F)F)c(C(F)F)s1 | NC(=O)CCCS(=O)(=O)c1nc(C(F)(F)F)c(C(F)F)s1 | -23.0 | -23.2 | >99 |
| N=C(O)CCc1ccncc1N | NC(=O)CCc1ccncc1N | -14.6 | -14.3 | >99 |
| NC(O)=CCc1ccncc1N | NC(=O)CCc1ccncc1N | -23.7 | -24.2 | >99 |
| N=C(O)CNC12CCCCC1CCC2Cl | NC(=O)CNC12CCCCC1CCC2Cl | -13.8 | -14.1 | >99 |
| NC(O)=CNC12CCCCC1CCC2Cl | NC(=O)CNC12CCCCC1CCC2Cl | -19.9 | -20.1 | >99 |
| NC(O)=CN=NC1=C(F)NON1 | NC(=O)CNNc1nonc1F | -52.7 | -53.0 | >99 |
| NC(O)=CNN=c1[nH]onc1F | NC(=O)CNNc1nonc1F | -38.1 | -38.2 | >99 |
| N=C(O)CNNc1nonc1F | NC(=O)CNNc1nonc1F | -13.6 | -14.1 | >99 |
| NC(=O)CNN=c1[nH]onc1F | NC(=O)CNNc1nonc1F | -15.9 | -16.6 | >99 |
| N=C(O)COc1ccccc1N | NC(=O)COc1ccccc1N | -12.7 | -12.5 | >99 |
| NC(O)=COc1ccccc1N | NC(=O)COc1ccccc1N | -24.1 | -24.1 | >99 |
| NC(O)=CS(=O)(=O)c1cnoc1 | NC(=O)CS(=O)(=O)c1cnoc1 | -11.8 | -12.3 | >99 |
| N=C(O)CS(=O)(=O)c1cnoc1 | NC(=O)CS(=O)(=O)c1cnoc1 | -12.9 | -13.2 | >99 |
| N=C(O)CSc1ccccc1Cc1ccon1 | NC(=O)CSc1ccccc1Cc1ccon1 | -13.5 | -13.4 | >99 |
| NC(O)=CSc1ccccc1Cc1ccon1 | NC(=O)CSc1ccccc1Cc1ccon1 | -16.4 | -16.8 | >99 |
| NC(O)=CSc1ccnc2ccncc12 | NC(=O)CSc1ccnc2ccncc12 | -16.5 | -16.6 | >99 |
| N=C(O)CSc1ccnc2ccncc12 | NC(=O)CSc1ccnc2ccncc12 | -14.5 | -14.7 | >99 |
| NC(=O)Cc1nnn[nH]1 | NC(=O)Cc1nn[nH]n1 | 0.7 | 0.8 | 21 |
| N=C(O)Cc1nn[nH]n1 | NC(=O)Cc1nn[nH]n1 | -12.8 | -12.9 | >99 |
| NC(=O)C=C1N=NNN1 | NC(=O)Cc1nn[nH]n1 | -29.0 | -29.5 | >99 |
| NC(O)=Cc1nnn[nH]1 | NC(=O)Cc1nn[nH]n1 | -13.4 | -13.6 | >99 |
| N=C(O)Cn1ccnc1 | NC(=O)Cn1ccnc1 | -11.9 | -12.3 | >99 |
| NC(O)=Cn1ccnc1 | NC(=O)Cn1ccnc1 | -24.7 | -25.2 | >99 |
| NC(O)=Cn1ncnn1 | NC(=O)Cn1ncnn1 | -15.9 | -16.6 | >99 |
| N=C(O)Cn1ncnn1 | NC(=O)Cn1ncnn1 | -12.2 | -12.2 | >99 |